## Geometry, calculated (gas phase, Å, at the energy minimum)

21
C5H9F3O2S2
H -1.03 0.58 0.23
C 2.04 0.28 0.12
F 2.60 1.29 -2.45
F 1.56 2.64 -1.16
H 2.05 -0.79 0.32
C -1.50 -0.24 0.79
H -1.50 0.83 2.64
H 3.03 0.64 -0.15
F 0.48 1.58 -2.70
C -1.43 -1.67 -1.04
H -1.03 -2.62 -1.36
C 1.45 1.48 -1.80
H -1.65 -0.92 2.82
S 1.54 1.12 1.64
H -1.02 -0.87 -1.67
O -1.06 -1.48 0.30
S 0.59 -0.34 2.68
H -2.58 -0.15 0.68
H -2.52 -1.68 -1.15
C -1.16 -0.13 2.26
O 1.14 0.46 -0.99
SMILES: COCCSSCOC(F)(F)F

28
C10H14O2S2
C -1.48 1.76 0.35
C -1.48 1.89 1.73
C 0.78 1.47 -2.47
H 0.39 -1.15 0.15
C -0.93 -1.59 -1.48
H 1.84 2.26 2.24
H 1.22 -4.49 1.01
C -0.28 1.81 -0.35
H 1.87 2.02 -0.19
H -1.18 -1.82 0.62
O -0.39 1.67 -1.71
H 1.64 -2.78 1.29
C 0.92 1.99 0.33
H -2.40 1.62 -0.20
S 0.30 -1.47 -2.82
H 0.45 1.48 -3.50
H -0.29 2.17 3.50
O 0.18 -3.19 -0.13
H -1.59 -2.40 -1.81
C -0.29 2.07 2.42
H -1.50 -0.66 -1.45
H 0.12 -3.44 1.93
C 0.82 -3.48 1.09
S 1.63 -0.10 -2.13
C -0.37 -1.89 -0.12
C 0.91 2.12 1.72
H -2.42 1.86 2.27
H 1.52 2.26 -2.30
SMILES: COCCSSCOc1ccccc1

28
C11H13NOS2
H -0.84 -0.06 0.45
H 0.38 3.23 -2.72
H -1.82 2.26 -2.97
H 0.21 -1.10 -1.45
S 1.41 1.84 -1.12
H 2.84 -2.17 0.95
H -3.07 0.71 -0.80
S 2.29 0.08 -1.61
C 0.60 -0.87 4.73
H -1.48 2.43 -1.24
C 1.85 -1.60 2.76
N 0.48 -0.80 5.88
H -2.78 -0.87 -1.55
C 1.16 -1.20 -0.95
C -0.23 -0.40 2.48
H 2.60 -2.03 3.41
C -1.19 1.90 -2.15
C -0.09 -0.49 1.10
C 0.26 2.17 -2.49
C 1.01 -1.13 0.54
C -2.72 0.20 -1.70
O -1.37 0.51 -1.98
H 1.64 -2.13 -1.25
H 0.58 1.59 -3.34
H -1.08 0.10 2.91
C 0.74 -0.96 3.31
H -3.37 0.48 -2.54
C 1.98 -1.68 1.38
SMILES: COCCSSCc1ccc(C#N)cc1

14
C3H8OS2
H 1.29 1.20 -0.43
S -1.21 0.21 -1.37
H -2.08 0.54 0.83
S -1.36 -1.77 -0.92
C -1.24 0.97 0.28
H 0.83 2.55 0.63
H 1.85 1.24 1.26
H -1.40 2.04 0.10
O -0.09 0.74 1.05
H 0.70 -1.69 0.32
H 0.35 -3.29 -0.38
C 0.35 -2.22 -0.56
H 0.98 -2.00 -1.42
C 1.03 1.48 0.60
SMILES: COCSSC

19
C5H10O2S2
H 1.62 -0.69 -0.83
H 1.50 -0.87 -2.59
H 2.18 2.20 -0.98
H -2.20 -1.02 2.61
H -0.92 -2.26 2.75
H -0.53 -0.54 2.81
C -0.95 -1.27 0.87
H 2.78 0.15 -1.90
C 1.75 -0.19 -1.79
O -0.25 -2.09 0.31
S -1.32 1.48 0.67
H 0.52 2.79 -1.29
H -1.33 -0.28 -0.99
C -1.18 -1.28 2.35
H -2.72 -0.31 0.13
O 0.86 0.92 -1.91
C -1.64 -0.20 0.05
S 0.71 1.54 0.74
C 1.12 1.93 -1.00
SMILES: COCSSCC(C)=O